Computed bonds broken and formed (isolated molecules, 298.15 K, bond dissociation enthalpies in kcal/mol, machine-learned potential, ±0.6 kcal/mol)

NC(=O)c1ccc(C=O)cc1 + bromine, BrBr → NC(=O)c1ccc(Br)cc1 + O=CBr
Broken: C-C in NC(=O)c1ccc(C=O)cc1 98.7, Br-Br in bromine, BrBr 46.0
Formed: C-Br in NC(=O)c1ccc(Br)cc1 82.1, C-Br in O=CBr 67.7
ΔH = 144.7 - 149.8 = -5.1 kcal/mol

CS(=O)CCOc1ccccc1 + hydrogen fluoride, F → CS(=O)C(F)COc1ccccc1 + hydrogen, [H][H]
Broken: C-H in CS(=O)CCOc1ccccc1 100.4, F-H in hydrogen fluoride, F 136.3
Formed: C-F in CS(=O)C(F)COc1ccccc1 109.8, H-H in hydrogen, [H][H] 104.1
ΔH = 236.7 - 213.9 = 22.8 kcal/mol